Computed electron affinities of radicals (gas phase, 298.15 K, ±0.6 kcal/mol)

radical	anion	electron affinity (kcal/mol)
COCC1COC(=O)[C]1c1ccc(C)cc1	COCC1COC(=O)[C-]1c1ccc(C)cc1	48.1